Bonds broken and formed (computed, gas phase, 298.15 K, bond dissociation enthalpies in kJ/mol, ±2 kJ/mol):

CC(=O)NC(CO)OP(=O)(O)O + O → OO + CC(=O)NC(C)OP(=O)(O)O; broken O-C in CC(=O)NC(CO)OP(=O)(O)O 411, O-H in O 496; formed O-O in OO 210, C-H in CC(=O)NC(C)OP(=O)(O)O 433; ΔH 907 - 643 = 264 kJ/mol

CC(=O)CC(C)CCN + BrBr → CC(=O)CC(C)Br + NCCBr; broken C-C in CC(=O)CC(C)CCN 372, Br-Br in BrBr 192; formed C-Br in CC(=O)CC(C)Br 297, C-Br in NCCBr 302; ΔH 564 - 599 = -35 kJ/mol